**Bonds broken and formed, computed (isolated molecules, 298.15 K, bond dissociation enthalpies in kJ/mol, machine-learned potential, ±2 kJ/mol)**

CC(=O)NCOC(=O)O + hydrogen chloride (Cl) -> O=C(O)Cl + CC(=O)NCO; broken C-O in CC(=O)NCOC(=O)O 419, Cl-H in hydrogen chloride (Cl) 431; formed C-Cl in O=C(O)Cl 352, O-H in CC(=O)NCO 451; ΔH 850 - 803 = 47 kJ/mol

NC(=O)CNCC(N)=O + hydrogen ([H][H]) -> formamide (NC=O) + CNCC(N)=O; broken C-C in NC(=O)CNCC(N)=O 335, H-H in hydrogen ([H][H]) 435; formed C-H in formamide (NC=O) 393, C-H in CNCC(N)=O 392; ΔH 770 - 785 = -15 kJ/mol

CN(C)N(C#N)C(=O)O + methane (C) -> COC(=O)N(C#N)N(C)C + hydrogen ([H][H]); broken O-H in CN(C)N(C#N)C(=O)O 467, C-H in methane (C) 438; formed O-C in COC(=O)N(C#N)N(C)C 368, H-H in hydrogen ([H][H]) 435; ΔH 905 - 803 = 102 kJ/mol

C#Cc1cnsn1 + ammonia (N) -> aminoacetylene (C#CN) + c1cnsn1; broken C-C in C#Cc1cnsn1 580, N-H in ammonia (N) 449; formed C-N in aminoacetylene (C#CN) 505, C-H in c1cnsn1 474; ΔH 1029 - 979 = 50 kJ/mol

CC(=O)NCC=CCO + hydrogen bromide (Br) -> OCBr + C=CCNC(C)=O; broken C-C in CC(=O)NCC=CCO 418, Br-H in hydrogen bromide (Br) 365; formed C-Br in OCBr 287, C-H in C=CCNC(C)=O 465; ΔH 783 - 752 = 31 kJ/mol